Distorted molecules, calculated positions (bohr) and forces (hartree/bohr, ±0.00018). Atoms in the order of the SMILES, hydrogens last

**C#CC/C=C/C=C\N**

Energy above the relaxed shape: 0.2336 hartree

{"atoms": ["C", "C", "C", "C", "C", "C", "C", "N", "H", "H", "H", "H", "H", "H", "H", "H", "H"],
 "positions": [[-3.574, -4.615, -0.286], [-3.978, -2.953, 0.616], [-3.766, -0.58, 2.572], [-1.901, 1.079, 2.012], [-0.052, 0.619, 0.444], [2.136, 2.6, -0.332], [4.309, 2.572, -1.977], [4.472, 0.154, -3.449], [-3.723, -6.416, -1.179], [-5.41, 0.154, 1.993], [-3.838, -1.362, 4.418], [-1.881, 2.879, 2.962], [-0.206, -0.826, -0.791], [2.159, 4.333, 1.046], [5.675, 3.869, -1.815], [6.056, -0.144, -3.868], [3.48, -1.079, -2.839]],
 "forces": [[0.0958, -0.5513, -0.304], [-0.0805, 0.5738, 0.3495], [-0.0507, -0.1329, -0.0433], [0.0775, 0.0697, 0.0025], [0.0804, 0.0832, -0.0399], [0.0223, 0.0314, 0.0292], [-0.1473, -0.133, 0.0333], [-0.0564, 0.1974, 0.0053], [0.0108, 0.0046, -0.001], [-0.0739, 0.0412, 0.0033], [-0.0025, -0.0031, 0.0168], [-0.001, 0.004, 0.0079], [-0.0003, -0.0553, -0.0304], [-0.0041, -0.0313, -0.0292], [0.0497, 0.0435, -0.0057], [0.1522, -0.0434, -0.0441], [-0.0722, -0.0984, 0.0499]]}

**C[S@](=O)[C@@H](O)[C@H](O)CC(F)(F)F**

Energy above the relaxed shape: 0.0452 hartree

{"atoms": ["C", "S", "O", "C", "O", "C", "O", "C", "C", "F", "F", "F", "H", "H", "H", "H", "H", "H", "H", "H", "H"],
 "positions": [[-5.873, 1.855, -0.379], [-3.873, -0.754, -0.955], [-4.453, -2.781, 1.061], [-0.884, 0.557, -0.068], [-0.916, 2.14, 2.258], [1.086, -1.462, 0.236], [0.544, -2.69, 2.518], [3.848, -0.638, 0.517], [5.02, 0.224, -2.031], [7.447, 0.777, -1.682], [3.924, 1.985, -2.994], [5.128, -1.759, -3.541], [-5.411, 3.295, -1.833], [-5.526, 2.543, 1.411], [-7.749, 1.158, -0.773], [-0.21, 1.93, -1.516], [-0.856, 0.841, 3.613], [0.942, -2.768, -1.372], [-1.316, -3.343, 2.394], [4.939, -2.365, 1.377], [3.859, 0.863, 1.79]],
 "forces": [[0.0048, 0.0001, -0.0494], [-0.0047, -0.038, 0.0141], [0.0073, 0.0249, -0.0205], [0.0281, 0.0686, 0.0196], [-0.008, -0.0424, -0.0141], [0.0036, -0.0253, -0.0019], [-0.0465, -0.0286, 0.0105], [0.0065, -0.0388, -0.0202], [0.0541, -0.1126, 0.1013], [0.0204, 0.0194, 0.0072], [-0.0615, 0.1015, -0.0633], [-0.013, -0.0207, -0.0305], [-0.0015, -0.0072, 0.0089], [0.0007, 0.0142, 0.0397], [-0.0059, -0.0002, 0.006], [-0.0155, -0.0107, 0.0029], [0.0008, 0.0163, -0.0143], [-0.0004, -0.0004, 0.0006], [0.0437, 0.0167, 0.0011], [-0.0199, 0.0364, -0.0216], [0.0069, 0.0268, 0.0238]]}

**N#CC[C@H]1N[C@@H]1CC(=O)O**

Energy above the relaxed shape: 0.0409 hartree

{"atoms": ["N", "C", "C", "C", "N", "C", "C", "C", "O", "O", "H", "H", "H", "H", "H", "H", "H", "H"],
 "positions": [[1.592, 6.76, 0.312], [1.412, 4.946, -1.097], [1.268, 2.952, -2.874], [1.503, 0.369, -1.439], [3.325, 0.214, 0.75], [0.528, 0.103, 1.13], [-0.44, -2.489, 1.982], [-3.05, -2.885, 0.997], [-4.13, -1.491, -0.364], [-4.034, -5.049, 2.18], [-0.614, 3.122, -3.644], [2.612, 3.103, -4.377], [1.534, -1.168, -2.777], [4.004, 1.848, 0.989], [-0.216, 1.573, 2.016], [-0.243, -2.778, 3.933], [0.601, -3.973, 1.198], [-5.681, -4.917, 1.4]],
 "forces": [[-0.01, -0.092, -0.0662], [0.021, 0.1233, 0.0805], [-0.016, -0.04, 0.0159], [0.0138, 0.0249, -0.0075], [-0.0435, -0.0762, -0.0336], [0.0465, -0.0797, -0.0257], [-0.0021, 0.0383, -0.0282], [0.0279, -0.0248, 0.0636], [-0.0261, 0.0045, -0.0229], [-0.0088, 0.0363, -0.0373], [-0.0071, -0.0064, -0.0089], [0.0104, 0.0028, -0.0056], [-0.0009, -0.007, 0.0051], [0.0227, 0.0685, 0.0177], [-0.0364, 0.0653, 0.0335], [-0.0067, 0.0001, 0.0292], [0.0259, -0.0204, -0.0175], [-0.0106, -0.0178, 0.0079]]}

**FC/C=C(/S)C1CC1**

Energy above the relaxed shape: 0.0284 hartree

{"atoms": ["F", "C", "C", "C", "S", "C", "C", "C", "H", "H", "H", "H", "H", "H", "H", "H", "H"],
 "positions": [[-2.073, -4.479, 2.199], [-2.573, -3.298, -0.113], [-3.128, -0.57, 0.28], [-1.521, 1.31, -0.274], [-3.129, 4.222, -0.218], [1.132, 1.021, -1.139], [2.88, -0.878, 0.046], [3.226, 1.883, 0.593], [-0.936, -3.586, -1.318], [-4.199, -4.263, -0.926], [-4.977, -0.103, 1.023], [-0.444, 5.539, 0.291], [1.424, 1.431, -3.123], [4.232, -1.799, -1.17], [2.139, -2.032, 1.556], [2.687, 2.53, 2.453], [4.812, 2.855, -0.244]],
 "forces": [[0.0002, -0.001, 0.0005], [-0.0003, -0.0003, 0.0011], [0.0053, -0.015, 0.0008], [-0.0203, -0.0118, -0.0021], [0.0838, 0.0387, 0.0094], [-0.0042, 0.0072, -0.0014], [-0.0017, 0.0007, 0.0017], [0.0014, 0.001, 0.0001], [-0.0002, 0.0, 0.0002], [-0.0001, -0.0001, -0.0001], [-0.0001, -0.0007, -0.0001], [-0.0636, -0.0188, -0.0103], [0.0001, 0.0001, 0.0004], [0.0001, 0.0, -0.0006], [0.0, 0.0001, -0.0002], [-0.0001, -0.0001, 0.0002], [-0.0002, -0.0001, 0.0002]]}

**O=C(/C=C/[SiH3])Cc1ccc([N+](=O)[O-])cc1**

Energy above the relaxed shape: 0.0553 hartree

{"atoms": ["O", "C", "C", "C", "Si", "C", "C", "C", "C", "C", "N", "O", "O", "C", "C", "H", "H", "H", "H", "H", "H", "H", "H", "H", "H", "H"],
 "positions": [[2.705, -5.721, -0.867], [1.473, -4.365, 0.615], [2.701, -3.151, 2.759], [1.652, -1.416, 4.278], [3.432, 0.148, 7.032], [-1.333, -3.77, -0.107], [-1.334, -1.133, -1.36], [-2.947, 0.598, -0.6], [-3.121, 3.168, -1.806], [-1.823, 3.544, -3.971], [-1.896, 5.734, -5.442], [-3.171, 7.297, -4.451], [-0.645, 6.08, -7.334], [-0.183, 1.523, -4.907], [0.008, -0.799, -3.682], [4.69, -3.589, 2.957], [-0.298, -1.002, 4.082], [3.272, 2.796, 6.906], [2.059, -0.796, 9.442], [5.977, -0.917, 7.031], [-2.29, -3.484, 1.657], [-2.023, -5.16, -1.156], [-4.172, 0.437, 1.087], [-4.352, 4.701, -1.236], [1.006, 1.858, -6.576], [1.229, -2.383, -4.422]],
 "forces": [[-0.0155, 0.0198, 0.0283], [-0.0052, -0.0257, -0.0515], [0.008, 0.0079, 0.0067], [0.0208, 0.0038, 0.0191], [-0.0266, -0.0498, 0.0062], [0.0677, 0.0839, 0.062], [0.0192, -0.0675, -0.0399], [-0.0478, 0.1079, 0.0224], [-0.0103, -0.0394, 0.0153], [0.059, -0.0959, -0.0203], [0.0148, 0.0143, 0.0022], [-0.0407, 0.0598, 0.0105], [0.0057, -0.0132, -0.0114], [0.0014, -0.0003, 0.0015], [0.0087, 0.009, -0.0006], [0.001, -0.0034, -0.0015], [-0.0174, 0.0052, -0.004], [0.0012, 0.0273, -0.002], [0.0109, 0.0095, -0.0169], [0.006, 0.0028, -0.0005], [-0.0143, -0.0075, 0.0068], [-0.0298, -0.0575, -0.0469], [0.0114, -0.0061, -0.0116], [-0.0014, -0.0091, 0.0098], [-0.0122, 0.0005, 0.0071], [-0.0145, 0.0235, 0.0092]]}

**C=CC[C@H]1C(=O)N[C@@H]1CCO**

Energy above the relaxed shape: 0.0113 hartree

{"atoms": ["C", "C", "C", "C", "C", "O", "N", "C", "C", "C", "O", "H", "H", "H", "H", "H", "H", "H", "H", "H", "H", "H", "H", "H"],
 "positions": [[-0.485, 0.544, 5.494], [1.605, -0.818, 5.153], [3.194, -0.877, 2.81], [2.205, 0.658, 0.61], [3.769, 0.386, -1.825], [5.893, 0.915, -2.447], [1.773, -0.769, -3.199], [-0.003, -0.478, -0.961], [-2.229, 1.24, -1.51], [-4.141, 0.051, -3.277], [-2.912, -0.505, -5.608], [-1.502, 0.483, 7.263], [-1.226, 1.769, 4.039], [2.264, -2.003, 6.693], [3.425, -2.842, 2.204], [5.099, -0.219, 3.268], [1.906, 2.634, 1.116], [1.466, -1.073, -4.894], [-0.653, -2.301, -0.242], [-1.541, 3.008, -2.321], [-3.197, 1.684, 0.259], [-5.716, 1.349, -3.581], [-4.884, -1.684, -2.431], [-4.139, -1.179, -6.755]],
 "forces": [[0.0004, -0.0004, 0.0004], [-0.0005, 0.0002, 0.0004], [0.0011, -0.0011, -0.0004], [-0.0029, -0.0059, -0.0147], [-0.0096, -0.0107, -0.0286], [-0.0038, -0.0003, 0.0051], [0.0297, 0.0346, 0.1471], [0.0023, -0.0023, -0.0191], [0.0, -0.0004, 0.0014], [0.0008, -0.0005, 0.0001], [-0.0008, 0.0002, 0.0], [0.0001, -0.0001, -0.0001], [-0.0002, 0.0003, -0.0003], [-0.0001, 0.0002, -0.0005], [-0.0001, 0.0002, 0.0001], [-0.0001, 0.0, 0.0], [0.0004, -0.0004, -0.001], [-0.0169, -0.014, -0.0891], [0.0007, -0.0001, -0.0005], [0.0, -0.0002, 0.0001], [-0.0002, 0.0002, -0.0001], [-0.0002, 0.0002, -0.0002], [0.0, 0.0001, 0.0], [-0.0002, -0.0001, -0.0001]]}

**CC#C/C=C/C=C/C=C/Cc1ccccc1**

Energy above the relaxed shape: 0.0214 hartree

{"atoms": ["C", "C", "C", "C", "C", "C", "C", "C", "C", "C", "C", "C", "C", "C", "C", "C", "H", "H", "H", "H", "H", "H", "H", "H", "H", "H", "H", "H", "H", "H", "H", "H"],
 "positions": [[-14.791, 0.887, 0.416], [-11.996, 1.063, 0.536], [-9.725, 1.176, 0.615], [-7.18, 1.47, 0.792], [-5.534, -0.338, -0.232], [-2.88, -0.077, -0.064], [-1.247, -1.796, -1.121], [1.496, -1.586, -0.893], [3.078, -3.279, -1.834], [6.003, -3.203, -1.786], [6.981, -0.947, -0.514], [7.49, 1.307, -1.877], [8.384, 3.398, -0.593], [8.696, 3.426, 1.999], [8.285, 1.177, 3.33], [7.374, -0.877, 2.141], [-15.665, 1.116, 2.276], [-15.397, -1.004, -0.273], [-15.627, 2.245, -0.869], [-6.368, 3.093, 1.693], [-6.167, -1.949, -1.094], [-1.996, 1.583, 0.847], [-1.935, -3.473, -2.054], [2.319, 0.005, 0.0], [2.323, -5.001, -2.802], [6.682, -4.942, -0.883], [6.625, -3.314, -3.762], [7.062, 1.32, -3.882], [8.726, 5.134, -1.669], [9.428, 5.067, 2.916], [8.619, 1.195, 5.334], [7.029, -2.672, 3.2]],
 "forces": [[0.004, -0.0189, 0.0003], [-0.034, -0.0014, -0.0022], [-0.035, 0.0037, 0.0022], [0.0655, -0.0394, -0.0231], [-0.0094, 0.0699, 0.0414], [0.0365, -0.0046, -0.0095], [0.0042, 0.0156, 0.0183], [-0.0182, -0.002, -0.0067], [0.022, -0.0379, -0.019], [-0.0296, -0.0148, -0.0077], [0.0165, 0.0375, 0.013], [-0.0103, -0.0316, 0.0125], [-0.0033, 0.0266, -0.0132], [0.0066, -0.0181, -0.0053], [0.0061, 0.0403, 0.0162], [-0.013, -0.058, -0.0241], [0.0045, 0.0022, -0.0026], [0.0071, 0.0109, 0.0041], [0.0027, 0.005, -0.0009], [0.0011, 0.0063, 0.0036], [-0.0226, -0.0367, -0.021], [-0.0105, -0.0092, -0.0034], [-0.0045, -0.0021, -0.0025], [0.001, 0.0174, 0.0102], [0.0044, 0.0162, 0.0085], [-0.0014, 0.0031, 0.0], [0.0009, 0.0024, 0.0038], [0.0051, 0.0033, 0.0011], [-0.0001, -0.0069, 0.0048], [0.0013, 0.007, 0.005], [-0.0002, -0.0038, 0.0045], [0.0026, 0.0184, -0.0085]]}

**CC(=O)OCOC(=N)Cc1cccs1**

Energy above the relaxed shape: 0.0062 hartree

{"atoms": ["C", "C", "O", "O", "C", "O", "C", "N", "C", "C", "C", "C", "C", "S", "H", "H", "H", "H", "H", "H", "H", "H", "H", "H", "H"],
 "positions": [[9.474, 2.149, -0.068], [7.142, 0.552, -0.222], [6.52, -1.05, 1.253], [5.776, 1.161, -2.314], [3.497, -0.165, -2.601], [1.721, 1.036, -0.997], [-0.56, -0.096, -0.901], [-1.062, -1.98, -2.286], [-2.201, 1.222, 1.029], [-4.836, 0.224, 1.147], [-5.744, -1.689, 2.628], [-8.34, -2.221, 2.186], [-9.355, -0.7, 0.367], [-7.167, 1.371, -0.807], [8.933, 4.121, 0.131], [10.595, 1.557, 1.54], [10.556, 1.97, -1.806], [2.934, 0.029, -4.564], [3.698, -2.137, -2.066], [-2.856, -2.576, -1.947], [-2.174, 3.239, 0.606], [-1.29, 1.002, 2.866], [-4.468, -2.775, 4.123], [-9.402, -3.655, 3.173], [-11.265, -0.682, -0.337]],
 "forces": [[-0.0006, -0.0006, -0.0004], [0.001, 0.0008, -0.0003], [-0.0003, -0.0006, 0.0005], [-0.0002, 0.0002, -0.0001], [0.0001, -0.0005, -0.0001], [-0.0004, -0.0001, 0.0001], [0.0006, 0.0008, 0.0], [-0.0006, -0.0004, 0.0], [-0.0001, 0.0002, 0.0], [0.0019, -0.0001, 0.0009], [0.0289, -0.0249, 0.0341], [-0.0002, -0.0017, 0.0016], [-0.0002, 0.0003, -0.0005], [0.0001, -0.0004, 0.0004], [-0.0001, 0.0003, 0.0001], [0.0002, 0.0, 0.0002], [0.0, 0.0, 0.0001], [0.0, 0.0, 0.0002], [0.0, 0.0003, -0.0001], [0.0003, -0.0001, -0.0001], [0.0, -0.0003, 0.0], [-0.0001, -0.0001, -0.0001], [-0.031, 0.0265, -0.0364], [0.0002, 0.0003, -0.0002], [0.0004, 0.0, 0.0003]]}